Distorted molecules, calculated forces (eV/Å, ±0.009) and positions (Å). Atoms in the order of the SMILES, hydrogens last

O=C[C@@H](/C=C/C(F)(F)F)B(O)O:

Energy above the relaxed shape: 0.250 eV

{"atoms": ["O", "C", "C", "C", "C", "C", "F", "F", "F", "B", "O", "O", "H", "H", "H", "H", "H", "H"],
 "forces": [[0.418, 0.173, 0.783], [0.534, 0.075, -0.617], [-1.154, -0.033, 0.161], [-0.266, 1.394, -1.217], [0.141, -0.965, 0.813], [0.9, -1.073, 1.147], [0.228, 0.602, -1.242], [-1.021, 0.865, -0.034], [-0.185, -0.402, -0.026], [2.208, 0.258, 2.329], [-1.292, -0.3, -0.114], [-0.965, 0.244, -3.17], [-0.564, -0.186, -0.293], [0.333, -0.365, -0.153], [0.11, -0.224, 0.599], [-0.015, -0.012, -0.192], [1.048, 0.269, 0.219], [-0.461, -0.318, 1.008]],
 "positions": [[0.06, -0.399, -2.916], [0.643, -0.268, -1.847], [0.244, -0.925, -0.567], [0.538, -0.103, 0.652], [0.615, 1.245, 0.6], [0.852, 2.054, 1.831], [0.892, 1.278, 2.976], [-0.085, 2.936, 2.042], [2.012, 2.742, 1.776], [-1.302, -1.472, -0.583], [-1.742, -1.894, 0.635], [-2.031, -1.568, -1.647], [1.588, 0.334, -1.776], [0.821, -1.839, -0.479], [0.617, -0.617, 1.578], [0.493, 1.837, -0.291], [-2.674, -2.202, 0.555], [-1.558, -1.24, -2.459]]}

OCC/C=C\c1cccc([SiH3])c1:

Energy above the relaxed shape: 0.427 eV

{"atoms": ["O", "C", "C", "C", "C", "C", "C", "C", "C", "C", "Si", "C", "H", "H", "H", "H", "H", "H", "H", "H", "H", "H", "H", "H", "H", "H"],
 "forces": [[-0.013, 0.119, -0.433], [1.361, 0.445, 2.306], [-0.451, -0.659, -0.335], [0.751, 0.21, -0.391], [-1.746, -0.417, 1.068], [0.338, -0.605, -0.89], [1.871, 0.248, -3.045], [-1.733, -0.511, 2.962], [0.774, 1.637, -0.808], [-0.62, -2.219, 0.317], [-1.04, 0.793, 1.541], [0.218, 0.503, -1.005], [0.006, -0.081, 0.06], [-0.179, -0.099, -0.46], [-0.959, -0.591, -0.935], [0.31, 0.1, -0.21], [-0.076, 0.682, 0.002], [0.081, 0.103, -0.048], [0.405, 0.235, 0.433], [-0.208, 0.263, 0.34], [0.174, 0.156, -0.151], [-0.217, -0.284, 0.287], [0.604, -0.419, 0.056], [0.017, 0.246, -0.762], [0.317, 0.177, -0.067], [0.015, -0.034, 0.168]],
 "positions": [[-3.191, 1.284, 0.843], [-3.28, -0.066, 1.237], [-1.92, -0.781, 1.218], [-0.961, -0.16, 2.178], [0.229, 0.427, 1.879], [0.862, 0.557, 0.592], [1.415, 1.766, 0.217], [2.096, 1.89, -1.094], [2.144, 0.781, -1.917], [1.594, -0.417, -1.546], [1.76, -1.939, -2.732], [0.978, -0.546, -0.279], [-2.388, 1.66, 1.212], [-3.63, -0.105, 2.291], [-3.975, -0.548, 0.62], [-1.566, -0.752, 0.196], [-2.058, -1.863, 1.454], [-1.284, -0.161, 3.216], [0.711, 0.916, 2.696], [1.425, 2.622, 0.858], [2.502, 2.845, -1.366], [2.638, 0.919, -2.887], [3.006, -2.604, -2.453], [1.733, -1.48, -4.09], [0.613, -2.867, -2.483], [0.556, -1.5, -0.002]]}